# Electron affinities of radicals, calculated (gas phase, 298.15 K, ±0.5 kcal/mol)

| radical | anion | electron affinity (kcal/mol) |
| --- | --- | --- |
| C=C(C)C1C2[C](C=O)C21 | C=C(C)C1C2[C-](C=O)C12 | 31.2 |
| C=C(C)C1C2C(C[O])C12 | C=C(C)C1C2C(C[O-])C12 | 46.3 |
| [C]#CCC1C2C(Cl)C12 | [C-]#CCC1C2C(Cl)C12 | 75.4 |